Isomers of C15H18O3, computed (isolated molecules, 298.15 K, ±0.3 kcal/mol)

| isomer | ΔH relative to the lowest isomer listed (kcal/mol) |
| --- | --- |
| COc1ccc(CC(=O)/C=C(\O)C2CCC2)cc1 | 0.0 |
| COc1ccc(CC(=O)/C=C(/O)C2CCC2)cc1 | 10.6 |